# Dissociation curves, computed (gas phase, molecules kept rigid in the shapes that they have in contact, zero with the same shapes far apart, ±0.1 kcal/mol)

## N-methylacetamide, CNC(C)=O and chloroform, ClC(Cl)Cl, C···Cl

{"distance_angstrom": 3.12, "interaction_energy_kcal_per_mol": -3.3}
{"distance_angstrom": 3.32, "interaction_energy_kcal_per_mol": -6.6}
{"distance_angstrom": 3.52, "interaction_energy_kcal_per_mol": -7.4}
{"distance_angstrom": 3.72, "interaction_energy_kcal_per_mol": -7.0}
{"distance_angstrom": 3.92, "interaction_energy_kcal_per_mol": -6.1}
{"distance_angstrom": 4.22, "interaction_energy_kcal_per_mol": -4.7}
{"distance_angstrom": 4.52, "interaction_energy_kcal_per_mol": -3.6}
{"distance_angstrom": 5.02, "interaction_energy_kcal_per_mol": -2.2}
{"distance_angstrom": 5.52, "interaction_energy_kcal_per_mol": -1.4}
{"distance_angstrom": 6.52, "interaction_energy_kcal_per_mol": -0.7}
{"distance_angstrom": 7.52, "interaction_energy_kcal_per_mol": -0.4}
{"distance_angstrom": 9.52, "interaction_energy_kcal_per_mol": -0.1}

## O/C=C/CCl and dimethylamine, CNC, H···N

{"distance_angstrom": 1.38, "interaction_energy_kcal_per_mol": -4.4}
{"distance_angstrom": 1.58, "interaction_energy_kcal_per_mol": -11.0}
{"distance_angstrom": 1.78, "interaction_energy_kcal_per_mol": -12.4}
{"distance_angstrom": 1.98, "interaction_energy_kcal_per_mol": -11.6}
{"distance_angstrom": 2.18, "interaction_energy_kcal_per_mol": -10.1}
{"distance_angstrom": 2.48, "interaction_energy_kcal_per_mol": -7.7}
{"distance_angstrom": 2.78, "interaction_energy_kcal_per_mol": -5.7}
{"distance_angstrom": 3.28, "interaction_energy_kcal_per_mol": -3.4}
{"distance_angstrom": 3.78, "interaction_energy_kcal_per_mol": -2.1}
{"distance_angstrom": 4.78, "interaction_energy_kcal_per_mol": -0.9}
{"distance_angstrom": 5.78, "interaction_energy_kcal_per_mol": -0.4}
{"distance_angstrom": 7.78, "interaction_energy_kcal_per_mol": -0.2}

## bromomethane, CBr and fluoroform, FC(F)F, Br···C

{"distance_angstrom": 3.23, "interaction_energy_kcal_per_mol": -1.2}
{"distance_angstrom": 3.43, "interaction_energy_kcal_per_mol": -2.6}
{"distance_angstrom": 3.63, "interaction_energy_kcal_per_mol": -3.0}
{"distance_angstrom": 3.83, "interaction_energy_kcal_per_mol": -2.8}
{"distance_angstrom": 4.03, "interaction_energy_kcal_per_mol": -2.5}
{"distance_angstrom": 4.33, "interaction_energy_kcal_per_mol": -1.9}
{"distance_angstrom": 4.63, "interaction_energy_kcal_per_mol": -1.4}
{"distance_angstrom": 5.13, "interaction_energy_kcal_per_mol": -0.9}
{"distance_angstrom": 5.63, "interaction_energy_kcal_per_mol": -0.6}
{"distance_angstrom": 6.63, "interaction_energy_kcal_per_mol": -0.3}
{"distance_angstrom": 7.63, "interaction_energy_kcal_per_mol": -0.1}
{"distance_angstrom": 9.63, "interaction_energy_kcal_per_mol": -0.1}

## C/N=C/C=O and phenol, Oc1ccccc1, O···H

{"distance_angstrom": 1.47, "interaction_energy_kcal_per_mol": -2.7}
{"distance_angstrom": 1.67, "interaction_energy_kcal_per_mol": -7.0}
{"distance_angstrom": 1.87, "interaction_energy_kcal_per_mol": -7.9}
{"distance_angstrom": 2.07, "interaction_energy_kcal_per_mol": -7.5}
{"distance_angstrom": 2.27, "interaction_energy_kcal_per_mol": -6.5}
{"distance_angstrom": 2.57, "interaction_energy_kcal_per_mol": -4.9}
{"distance_angstrom": 2.87, "interaction_energy_kcal_per_mol": -3.7}
{"distance_angstrom": 3.37, "interaction_energy_kcal_per_mol": -2.2}
{"distance_angstrom": 3.87, "interaction_energy_kcal_per_mol": -1.4}
{"distance_angstrom": 4.87, "interaction_energy_kcal_per_mol": -0.6}
{"distance_angstrom": 5.87, "interaction_energy_kcal_per_mol": -0.3}
{"distance_angstrom": 7.87, "interaction_energy_kcal_per_mol": -0.1}

## C#C/C=C/Br and formaldehyde, C=O, C···C

{"distance_angstrom": 2.98, "interaction_energy_kcal_per_mol": -1.1}
{"distance_angstrom": 3.18, "interaction_energy_kcal_per_mol": -2.9}
{"distance_angstrom": 3.38, "interaction_energy_kcal_per_mol": -3.3}
{"distance_angstrom": 3.58, "interaction_energy_kcal_per_mol": -3.1}
{"distance_angstrom": 3.78, "interaction_energy_kcal_per_mol": -2.7}
{"distance_angstrom": 4.08, "interaction_energy_kcal_per_mol": -2.0}
{"distance_angstrom": 4.38, "interaction_energy_kcal_per_mol": -1.5}
{"distance_angstrom": 4.88, "interaction_energy_kcal_per_mol": -0.9}
{"distance_angstrom": 5.38, "interaction_energy_kcal_per_mol": -0.6}
{"distance_angstrom": 6.38, "interaction_energy_kcal_per_mol": -0.3}
{"distance_angstrom": 7.38, "interaction_energy_kcal_per_mol": -0.1}
{"distance_angstrom": 9.38, "interaction_energy_kcal_per_mol": -0.1}

## pyridinium, c1cc[nH+]cc1 and acetaldehyde, CC=O, H···O

{"distance_angstrom": 1.29, "interaction_energy_kcal_per_mol": -9.7}
{"distance_angstrom": 1.49, "interaction_energy_kcal_per_mol": -18.1}
{"distance_angstrom": 1.69, "interaction_energy_kcal_per_mol": -19.9}
{"distance_angstrom": 1.89, "interaction_energy_kcal_per_mol": -19.0}
{"distance_angstrom": 2.09, "interaction_energy_kcal_per_mol": -17.1}
{"distance_angstrom": 2.39, "interaction_energy_kcal_per_mol": -14.1}
{"distance_angstrom": 2.69, "interaction_energy_kcal_per_mol": -11.6}
{"distance_angstrom": 3.19, "interaction_energy_kcal_per_mol": -8.6}
{"distance_angstrom": 3.69, "interaction_energy_kcal_per_mol": -6.6}
{"distance_angstrom": 4.69, "interaction_energy_kcal_per_mol": -4.3}
{"distance_angstrom": 5.69, "interaction_energy_kcal_per_mol": -3.1}
{"distance_angstrom": 7.69, "interaction_energy_kcal_per_mol": -1.8}